Electron affinities of radicals, computed (gas phase, 298.15 K, from a machine-learned potential, ±2 kJ/mol):

{"radical": "[O]C(=O)CC(=O)c1cccc(Br)c1", "anion": "O=C([O-])CC(=O)c1cccc(Br)c1", "electron_affinity_kj_per_mol": 391}
{"radical": "O=C(O)[CH]C(=O)c1cccc(Br)c1", "anion": "O=C(O)[CH-]C(=O)c1cccc(Br)c1", "electron_affinity_kj_per_mol": 346}